## Reaction enthalpies from bond strengths, calculated (gas phase, 298.15 K, bond dissociation enthalpies in kJ/mol, ±2 kJ/mol)

COC(=O)CNC(=O)C(N)[N+](=O)[O-] + hydrogen bromide (Br) -> bromomethane (CBr) + NC(C(=O)NCC(=O)O)[N+](=O)[O-]
Broken: C-O in COC(=O)CNC(=O)C(N)[N+](=O)[O-] 378.5, Br-H in hydrogen bromide (Br) 364.7
Formed: C-Br in bromomethane (CBr) 293.5, O-H in NC(C(=O)NCC(=O)O)[N+](=O)[O-] 468.4
ΔH = 743.2 - 761.9 = -18.7 kJ/mol

C#CCCC(=O)C(=O)CCC + hydrogen chloride (Cl) -> C#CCCC(=O)Cl + CCCC=O
Broken: C-C in C#CCCC(=O)C(=O)CCC 308.7, Cl-H in hydrogen chloride (Cl) 431.1
Formed: C-Cl in C#CCCC(=O)Cl 352.9, C-H in CCCC=O 373.0
ΔH = 739.8 - 725.9 = 13.9 kJ/mol

COc1cscc1CO + chloromethane (CCl) -> methane (C) + OCc1cscc1OCCl
Broken: H-C in COc1cscc1CO 412.2, C-Cl in chloromethane (CCl) 349.7
Formed: H-C in methane (C) 438.0, C-Cl in OCc1cscc1OCCl 343.6
ΔH = 761.9 - 781.6 = -19.7 kJ/mol